Reaction thermochemistry, calculated (gas phase, 298.15 K, ±1.8 to 4 kJ/mol)

reaction: type | heat of reaction (kJ/mol) | ΔG (kJ/mol)
CC(=O)OC1(OCC#N)CNCSC1C=NO + methane, C -> hydrogen cyanide, C#N + CCOC1(OC(C)=O)CNCSC1C=NO: exchange of groups with methane | 22.7 | 19.0
CC(=O)OC1(OCC#N)CNCSC1C=NO + chlorine, ClCl -> CC(=O)OC1(OC(Cl)C#N)CNCSC1C=NO + hydrogen chloride, Cl: chlorination of a saturated carbon | -98.2 | -95.7
CC(=O)OC1(OCC#N)CNCSC1C=NO + chlorine, ClCl -> CC(=O)OC1(OCC#N)CNC(Cl)SC1C=NO + hydrogen chloride, Cl: chlorination of a saturated carbon | -103.0 | -100.8
CC(=O)OC1(OCC#N)CNCSC1C=NO + hydrogen, [H][H] -> CC(=O)OC1(OCC#N)CNCSC1CNO: hydrogenation of the C=N bond | -63.1 | -23.8
CC(=O)OC1(OCC#N)CNCSC1C=NO + methane, C -> C=NO + CC(=O)OC1(OCC#N)CNCSC1C: exchange of groups with methane | 31.6 | 20.7
CC(=O)OC1(OCC#N)CNCSC1C=NO + water, O -> CC(=O)OC1(OCC(N)=O)CNCSC1C=NO: addition of water to the C≡N bond | -93.7 | -43.2
CC(=O)OC1(OCC#N)CNCSC1C=NO + water, O -> acetic acid, CC(=O)O + N#CCOC1(O)CNCSC1C=NO: hydrolysis of the C(=O)-O bond | -7.9 | -13.8
COC=CC(=O)OCCN + hydrogen bromide, Br -> COCC(Br)C(=O)OCCN: addition of hydrogen bromide to the C=C bond | -23.8 | 20.7
COC=CC(=O)OCCN + methane, C -> ethylamine, CCN + COC=CC(=O)OC: exchange of groups with methane | 23.7 | 14.9
COC=CC(=O)OCCN + 1,3-butadiene, C=CC=C -> COC1CC=CCC1C(=O)OCCN: Diels-Alder reaction with 1,3-butadiene | -140.5 | -79.8
COC=CC(=O)OCCN + methane, C -> CC=COC + NCCOC=O: exchange of groups with methane | 53.8 | 44.7
COC=CC(=O)OCCN + water, O -> COC=CC(=O)O + ethanolamine, NCCO: hydrolysis of the C(=O)-O bond | 10.6 | 6.6
COC=CC(=O)OCCN + hydrogen chloride, Cl -> COCC(Cl)C(=O)OCCN: addition of hydrogen chloride to the C=C bond | -13.8 | 34.2
COC=CC(=O)OCCN + bromine, BrBr -> COC(Br)C(Br)C(=O)OCCN: addition of bromine to the C=C bond | -82.9 | -32.1
COC=CC(=O)OCCN + hydrogen chloride, Cl -> COC(Cl)CC(=O)OCCN: addition of hydrogen chloride to the C=C bond | -51.2 | -7.4
NC(=O)c1nccc(F)n1 + nitric acid, O[N+](=O)[O-] -> NC(=O)c1nc(F)cc([N+](=O)[O-])n1 + water, O: nitration of the aromatic ring with nitric acid | -103.0 | -97.0
NC(=O)c1nccc(F)n1 + water, O -> ammonia, N + O=C(O)c1nccc(F)n1: hydrolysis of the C(=O)-N bond | 17.8 | 19.7
NC(=O)c1nccc(F)n1 + methane, C -> Cc1nccc(F)n1 + formamide, NC=O: exchange of groups with methane | 15.2 | 2.6
NC(=O)c1nccc(F)n1 + nitric acid, O[N+](=O)[O-] -> NC(=O)c1ncc([N+](=O)[O-])c(F)n1 + water, O: nitration of the aromatic ring with nitric acid | -78.7 | -73.3
NC(=O)c1nccc(F)n1 + chlorine, ClCl -> NC(=O)c1ncc(Cl)c(F)n1 + hydrogen chloride, Cl: chlorination of the aromatic ring | -104.1 | -102.1
NC(=O)c1nccc(F)n1 + chlorine, ClCl -> NC(=O)c1nc(F)cc(Cl)n1 + hydrogen chloride, Cl: chlorination of the aromatic ring | -123.0 | -120.7
C#CCON=O + methane, C -> acetylene, C#C + CCON=O: exchange of groups with methane | 9.1 | 9.2
C#CCON=O + hydrogen, [H][H] -> C=CCON=O: hydrogenation of the C#C bond to C=C | -181.5 | -143.6
C#CCON=O + chlorine, ClCl -> C#CC(Cl)ON=O + hydrogen chloride, Cl: chlorination of a saturated carbon | -112.3 | -110.3
C#CCON=O + water, O -> hydroxymethylacetylene, C#CCO + O=NO: hydrolysis of the nitrite | 17.3 | 13.5
C#CCON=O + methane, C -> propyne, C#CC + methyl nitrite, CON=O: exchange of groups with methane | 1.8 | -4.5
CN(C)c1cc(Br)oc1-c1ccccc1 + nitric acid, O[N+](=O)[O-] -> CN(C)c1cc(Br)oc1-c1ccc([N+](=O)[O-])cc1 + water, O: nitration of the aromatic ring with nitric acid | -130.7 | -124.3
CN(C)c1cc(Br)oc1-c1ccccc1 + chlorine, ClCl -> CN(CCl)c1cc(Br)oc1-c1ccccc1 + hydrogen chloride, Cl: chlorination of a saturated carbon | -139.3 | -137.0
CN(C)c1cc(Br)oc1-c1ccccc1 + nitric acid, O[N+](=O)[O-] -> CN(C)c1cc(Br)oc1-c1cccc([N+](=O)[O-])c1 + water, O: nitration of the aromatic ring with nitric acid | -129.8 | -123.1
CN(C)c1cc(Br)oc1-c1ccccc1 + chlorine, ClCl -> CN(C)c1cc(Br)oc1-c1ccc(Cl)cc1 + hydrogen chloride, Cl: chlorination of the aromatic ring | -123.7 | -121.4
CN(C)c1cc(Br)oc1-c1ccccc1 + hydrogen chloride, Cl -> CN(C)c1cc(Cl)oc1-c1ccccc1 + hydrogen bromide, Br: exchange of bromine for chlorine | 3.4 | 3.3
CN(C)c1cc(Br)oc1-c1ccccc1 + chlorine, ClCl -> CN(C)c1cc(Br)oc1-c1cccc(Cl)c1 + hydrogen chloride, Cl: chlorination of the aromatic ring | -124.3 | -121.5
NC(=O)C1CCN(C=O)C(=O)C1 + chlorine, ClCl -> NC(=O)C1(Cl)CCN(C=O)C(=O)C1 + hydrogen chloride, Cl: chlorination of a saturated carbon | -129.3 | -123.1
NC(=O)C1CCN(C=O)C(=O)C1 + methane, C -> CC1CCN(C=O)C(=O)C1 + formamide, NC=O: exchange of groups with methane | 29.4 | 20.9
NC(=O)C1CCN(C=O)C(=O)C1 + water, O -> ammonia, N + O=CN1CCC(C(=O)O)CC1=O: hydrolysis of the C(=O)-N bond | 5.4 | 7.2
NC(=O)C1CCN(C=O)C(=O)C1 + hydrogen peroxide, OO -> NC(=O)C1CCN(C(=O)O)C(=O)C1 + water, O: oxidation of the C(=O)-H group with hydrogen peroxide | -354.8 | -344.6
NC(=O)C1CCN(C=O)C(=O)C1 + chlorine, ClCl -> NC(=O)C1CC(=O)N(C=O)C(Cl)C1 + hydrogen chloride, Cl: chlorination of a saturated carbon | -128.5 | -124.7
CCc1ccc2cc(C(C)(C)C)oc2c1 + methane, C -> ethane, CC + Cc1ccc2cc(C(C)(C)C)oc2c1: exchange of groups with methane | 11.4 | 5.5
CCc1ccc2cc(C(C)(C)C)oc2c1 + methane, C -> isobutane, CC(C)C + CCc1ccc2cc(C)oc2c1: exchange of groups with methane | 19.6 | 10.5
CCc1ccc2cc(C(C)(C)C)oc2c1 + chlorine, ClCl -> CC(C)(C)c1cc2ccc(CCCl)cc2o1 + hydrogen chloride, Cl: chlorination of a saturated carbon | -121.7 | -119.1
CCc1ccc2cc(C(C)(C)C)oc2c1 + chlorine, ClCl -> CCc1ccc2c(Cl)c(C(C)(C)C)oc2c1 + hydrogen chloride, Cl: chlorination of the aromatic ring | -105.2 | -102.4
CCc1ccc2cc(C(C)(C)C)oc2c1 + nitric acid, O[N+](=O)[O-] -> CCc1ccc2cc(C(C)(C)C)oc2c1[N+](=O)[O-] + water, O: nitration of the aromatic ring with nitric acid | -106.6 | -99.1
CCc1ccc2cc(C(C)(C)C)oc2c1 + chlorine, ClCl -> CCc1ccc2cc(C(C)(C)CCl)oc2c1 + hydrogen chloride, Cl: chlorination of a saturated carbon | -118.2 | -114.7
CCc1ccc2cc(C(C)(C)C)oc2c1 + nitric acid, O[N+](=O)[O-] -> CCc1cc2oc(C(C)(C)C)cc2cc1[N+](=O)[O-] + water, O: nitration of the aromatic ring with nitric acid | -120.9 | -112.7
CCc1ccc2cc(C(C)(C)C)oc2c1 + chlorine, ClCl -> CCc1ccc2cc(C(C)(C)C)oc2c1Cl + hydrogen chloride, Cl: chlorination of the aromatic ring | -119.8 | -116.5
CC(=O)OCC(=O)NCCc1ccccc1 + water, O -> acetic acid, CC(=O)O + O=C(CO)NCCc1ccccc1: hydrolysis of the C(=O)-O bond | 7.5 | -0.7
CC(=O)OCC(=O)NCCc1ccccc1 + nitric acid, O[N+](=O)[O-] -> CC(=O)OCC(=O)NCCc1ccc([N+](=O)[O-])cc1 + water, O: nitration of the aromatic ring with nitric acid | -126.0 | -117.1
CC(=O)OCC(=O)NCCc1ccccc1 + water, O -> CC(=O)OCC(=O)O + NCCc1ccccc1: hydrolysis of the C(=O)-N bond | 36.3 | 26.9
CC(=O)OCC(=O)NCCc1ccccc1 + chlorine, ClCl -> CC(=O)OCC(=O)NC(Cl)Cc1ccccc1 + hydrogen chloride, Cl: chlorination of a saturated carbon | -124.8 | -117.3
CC(=O)OCC(=O)NCCc1ccccc1 + methane, C -> CC(=O)NCCc1ccccc1 + methyl acetate, COC(C)=O: exchange of groups with methane | 15.4 | 0.0
CC(=O)OCC(=O)NCCc1ccccc1 + chlorine, ClCl -> CC(=O)OCC(=O)NCCc1ccccc1Cl + hydrogen chloride, Cl: chlorination of the aromatic ring | -125.8 | -122.1
CC(=O)OCC(=O)NCCc1ccccc1 + chlorine, ClCl -> CC(=O)OCC(=O)NCCc1cccc(Cl)c1 + hydrogen chloride, Cl: chlorination of the aromatic ring | -118.9 | -115.5
CC(=O)OCC(=O)NCCc1ccccc1 + methane, C -> ethyl acetate, CCOC(C)=O + O=CNCCc1ccccc1: exchange of groups with methane | 29.7 | 15.9
C=CCOC=CF + hydrogen bromide, Br -> C=CCOC(Br)CF: addition of hydrogen bromide to the C=C bond | -90.9 | -45.8
C=CCOC=CF + bromine, BrBr -> C=CCOC(Br)C(F)Br: addition of bromine to the C=C bond | -125.1 | -78.9
C=CCOC=CF + hydrogen chloride, Cl -> CC(Cl)COC=CF: addition of hydrogen chloride to the C=C bond | -74.7 | -31.4
C=CCOC=CF + methane, C -> propene, C=CC + COC=CF: exchange of groups with methane | 16.4 | 9.1
C=CCOC=CF + hydrogen, [H][H] -> CCCOC=CF: hydrogenation of the C=C bond | -131.9 | -97.2
C=CCOC=CF + hydrogen, [H][H] -> C=CCOCCF: hydrogenation of the C=C bond | -124.8 | -89.6
C=CCOC=CF + hydrogen chloride, Cl -> C=CCOC(Cl)CF: addition of hydrogen chloride to the C=C bond | -83.0 | -38.2
C=CCOC=CF + water, O -> C=CCOC(O)CF: addition of water to the C=C bond | -80.1 | -32.6
CSCOC(=O)C(O)C=O + hydrogen cyanide, C#N -> CSCOC(=O)C(O)C(O)C#N: addition of hydrogen cyanide to the carbonyl group | -68.1 | -19.2
CSCOC(=O)C(O)C=O + methylamine, CN -> CN=CC(O)C(=O)OCSC + water, O: imine formation with methylamine | -22.8 | -18.0
CSCOC(=O)C(O)C=O + methane, C -> CC(O)C=O + CSCOC=O: exchange of groups with methane | 22.6 | 12.2
CSCOC(=O)C(O)C=O + hydrogen peroxide, OO -> CSCOC(=O)C(O)C(=O)O + water, O: oxidation of the C(=O)-H group with hydrogen peroxide | -366.4 | -358.8
CSCOC(=O)C(O)C=O + hydrogen, [H][H] -> CSCOC(=O)C(O)CO: hydrogenation of the C=O bond | -93.7 | -56.9
CSCOC(=O)C(O)C=O + hydrogen peroxide, OO -> CS(=O)COC(=O)C(O)C=O + water, O: oxidation of the sulfur atom with hydrogen peroxide | -205.6 | -195.5
CSCOC(=O)C(O)C=O + water, O -> CSCO + O=CC(O)C(=O)O: hydrolysis of the C(=O)-O bond | 2.1 | -3.0
CSCOC(=O)C(O)C=O + methanol, CO -> COC(O)C(O)C(=O)OCSC: addition of methanol to the carbonyl group | -67.0 | -11.3
CN(CS(C)(=O)=O)C(=O)CF + water, O -> CNCS(C)(=O)=O + O=C(O)CF: hydrolysis of the C(=O)-N bond | 27.3 | 18.5
CN(CS(C)(=O)=O)C(=O)CF + chlorine, ClCl -> CN(C(=O)CF)C(Cl)S(C)(=O)=O + hydrogen chloride, Cl: chlorination of a saturated carbon | -97.8 | -95.8
CN(CS(C)(=O)=O)C(=O)CF + methane, C -> CCF + CN(C=O)CS(C)(=O)=O: exchange of groups with methane | 4.9 | -4.0
CN(CS(C)(=O)=O)C(=O)CF + chlorine, ClCl -> CN(CS(C)(=O)=O)C(=O)C(F)Cl + hydrogen chloride, Cl: chlorination of a saturated carbon | -119.5 | -115.3
CC(=O)OCOS(=O)(=O)O + chlorine, ClCl -> CC(=O)OC(Cl)OS(=O)(=O)O + hydrogen chloride, Cl: chlorination of a saturated carbon | -108.7 | -105.8
CC(=O)OCOS(=O)(=O)O + methane, C -> ethane, CC + O=COCOS(=O)(=O)O: exchange of groups with methane | 54.6 | 54.0
CC(=O)OCOS(=O)(=O)O + chlorine, ClCl -> O=C(CCl)OCOS(=O)(=O)O + hydrogen chloride, Cl: chlorination of a saturated carbon | -85.9 | -81.2
CC(=O)OCOS(=O)(=O)O + water, O -> CC(=O)OCO + O=S(=O)(O)O: hydrolysis of the sulfonate or sulfate | 9.5 | 2.2
CC(=O)OCOS(=O)(=O)O + water, O -> acetic acid, CC(=O)O + O=S(=O)(O)OCO: hydrolysis of the C(=O)-O bond | 7.4 | -0.8